# Conformers of NC(=O)c1cc(F)cc(C=O)c1, computed (isolated molecules, atoms numbered as in the SMILES, hydrogens last, machine-learned potential, ±0.1 kcal/mol)

conformer: shape, energy above the lowest (kcal/mol)
- 1: H13-N1-C2-O3 7°; N1-C2-C4-C5 165°; C8-C9-C10-O11 -179°, 0.00
- 2: H13-N1-C2-O3 -160°; N1-C2-C4-C5 18°; C8-C9-C10-O11 -1°, 0.27
- 3: H13-N1-C2-O3 -159°; N1-C2-C4-C5 23°; C8-C9-C10-O11 -179°, 1.41